Relaxed molecules: calculated positions (bohr); atoms in the order of the SMILES, hydrogens last

atom,x (bohr),y (bohr),z (bohr)
C1,4.492,0.756,1.263
P2,1.249,1.973,1.567
C3,-0.279,-0.771,3.014
C4,0.246,1.575,-1.706
C5,-1.629,0.133,-2.439
C6,-3.546,-1.322,-3.026
O7,-6.038,-0.600,-3.061
H8,5.611,2.058,0.128
H9,5.346,0.655,3.133
H10,4.530,-1.109,0.391
H11,0.114,-2.501,1.964
H12,-2.315,-0.483,3.082
H13,0.410,-0.962,4.945
H14,1.253,2.717,-3.086
H15,-3.314,-3.271,-3.579
H16,-6.130,1.152,-2.594

Bonds of each atom but hydrogen, with their lengths:
C1: P2 3.477, H8 2.058, H9 2.058, H10 2.059
P2: C1 3.477, C3 3.458, C4 3.446
C3: P2 3.458, H11 2.062, H12 2.057, H13 2.059
C4: P2 3.446, C5 2.476, H14 2.055
C5: C4 2.476, C6 2.477
C6: C5 2.477, O7 2.595, H15 2.039
O7: C6 2.595, H16 1.816

Double bonds: C4=C5, C5=C6

SMILES: CP(C)C=C=CO

---

atom,x (bohr),y (bohr),z (bohr)
F1,-2.555,-0.528,-1.962
C2,-0.147,-0.451,-1.238
C3,0.555,0.341,1.032
Cl4,-1.543,1.352,3.277
H5,1.168,-1.091,-2.659
H6,2.522,0.377,1.550

Bonds of each atom but hydrogen, with their lengths:
F1: C2 2.516
C2: F1 2.516, C3 2.505, H5 2.039
C3: C2 2.505, Cl4 3.235, H6 2.034
Cl4: C3 3.235

Double bond: C2=C3

SMILES: F/C=C\Cl